**Reaction enthalpies from bond strengths (calculated, gas phase, 298.15 K, bond dissociation enthalpies in kJ/mol, ±1.9 kJ/mol)**

CC(=O)NC(C)Cl + O → CC(=O)NC(C)O + Cl; broken C-Cl in CC(=O)NC(C)Cl 333.2, O-H in O 496.4; formed C-O in CC(=O)NC(C)O 400.2, Cl-H in Cl 431.1; ΔH 829.6 - 831.3 = -1.7 kJ/mol